Enthalpies of isomers, computed (isolated molecules, 298.15 K):

C9H11NO3S (±0.2 kcal/mol)

isomer,relative enthalpy (kcal/mol)
CS(=O)(=O)C/C(=N/O)c1ccccc1,2.3
CS(=O)(=O)C/C(=N\O)c1ccccc1,0.0

C4H11BSi (±0.3 kcal/mol)

isomer,relative enthalpy (kcal/mol)
C=C(C)CB[SiH3],20.5
C=CCBC[SiH3],4.1
C=C(C)BC[SiH3],0.0

C5H6BF3O5 (±0.2 kcal/mol)

isomer,relative enthalpy (kcal/mol)
O=C(/C=C/B(O)O)OCOC(F)(F)F,2.5
O=C(/C=C\B(O)O)OCOC(F)(F)F,0.0

C7H9ClO2 (±0.2 kcal/mol)

isomer,relative enthalpy (kcal/mol)
C=CO[C@@H](/C=C/Cl)[C@@H]1CO1,1.0
C=CO[C@@H](/C=C/Cl)[C@H]1CO1,0.9
C=CO[C@@H](/C=C\Cl)[C@H]1CO1,0.6
C=CO[C@@H](/C=C\Cl)[C@@H]1CO1,0.0

C18H31NO2S (±0.9 kcal/mol)

isomer,relative enthalpy (kcal/mol)
CO[C@@H]1C[C@@H](CC[C@@]23COCS[C@@H]2CCN3)C[C@H]2CCC[C@H]21,4.2
S[C@@]12CCC[C@@]1(O[C@H]1CO[C@@H]3CCCCC[C@@H]3C1)CNCC2,0.0

C9H8ClFO (±0.2 kcal/mol)

isomer,relative enthalpy (kcal/mol)
O[C@@H](F)/C=C\c1ccc(Cl)cc1,1.8
O[C@@H](F)/C=C/c1ccc(Cl)cc1,0.0

C7H12N2O (±0.2 kcal/mol)

isomer,relative enthalpy (kcal/mol)
CN(C)[C@@H](O)/C=C\CC#N,1.8
CN(C)[C@@H](O)/C=C/CC#N,0.0

C9H12O3 (±0.2 kcal/mol)

isomer,relative enthalpy (kcal/mol)
C=CCC(=O)/C=C\CC(=O)OC,0.4
C=CCC(=O)/C=C/CC(=O)OC,0.0